Conformers (calculated, gas phase, atoms numbered as in the SMILES, hydrogens last, from a machine-learned potential, ±0.1 kcal/mol)

C#C[C@H]1NC[C@H](NO)C[C@H]1O

| conformer | shape | energy above the lowest (kcal/mol) |
| --- | --- | --- |
| 1 | C5-C6-N7-O8 74°; C6-N7-O8-H19 -128°; C9-C10-O11-H23 85°; C2 on C3 equatorial; N7 on C6 equatorial; O11 on C10 axial; hydrogen bond O11-H···N4 2.26 Å | 0.00 |
| 2 | C5-C6-N7-O8 179°; C6-N7-O8-H19 -123°; C9-C10-O11-H23 85°; C2 on C3 equatorial; N7 on C6 equatorial; O11 on C10 axial; hydrogen bond O11-H···N4 2.26 Å | 1.41 |
| 3 | C5-C6-N7-O8 -79°; C6-N7-O8-H19 70°; C9-C10-O11-H23 66°; C2 on C3 axial; N7 on C6 axial; O11 on C10 equatorial; hydrogen bond O8-H···N4 2.23 Å | 2.40 |
| 4 | C5-C6-N7-O8 -177°; C6-N7-O8-H19 -124°; C9-C10-O11-H23 66°; C2 on C3 axial; N7 on C6 axial; O11 on C10 equatorial | 3.15 |
| 5 | C5-C6-N7-O8 76°; C6-N7-O8-H19 -127°; C9-C10-O11-H23 -58°; C2 on C3 axial; N7 on C6 axial; O11 on C10 equatorial | 3.38 |

C#C[C@H]1NC[C@@H](NO)C[C@@H]1O

| conformer | shape | energy above the lowest (kcal/mol) |
| --- | --- | --- |
| 1 | C5-C6-N7-O8 -76°; C6-N7-O8-H19 129°; C9-C10-O11-H23 -179°; C2 on C3 equatorial; N7 on C6 axial; O11 on C10 equatorial | 0.00 |
| 2 | C5-C6-N7-O8 177°; C6-N7-O8-H19 124°; C9-C10-O11-H23 -179°; C2 on C3 equatorial; N7 on C6 axial; O11 on C10 equatorial | 2.28 |
| 3 | C5-C6-N7-O8 52°; C6-N7-O8-H19 130°; C9-C10-O11-H23 -179°; C2 on C3 equatorial; N7 on C6 axial; O11 on C10 equatorial | 2.62 |
| 4 | C5-C6-N7-O8 -76°; C6-N7-O8-H19 129°; C9-C10-O11-H23 73°; C2 on C3 equatorial; N7 on C6 axial; O11 on C10 equatorial | 3.09 |
| 5 | C5-C6-N7-O8 174°; C6-N7-O8-H19 125°; C9-C10-O11-H23 60°; C2 on C3 equatorial; N7 on C6 axial; O11 on C10 equatorial | 4.57 |

O=C(O)c1cc2c(nn1)CCC2

| conformer | shape | energy above the lowest (kcal/mol) |
| --- | --- | --- |
| 1 | O1-C2-O3-H13 -180°; O1-C2-C4-C5 0°; hydrogen bond O3-H···N9 1.97 Å | 0.00 |
| 2 | O1-C2-O3-H13 0°; O1-C2-C4-C5 1° | 4.39 |
| 3 | O1-C2-O3-H13 0°; O1-C2-C4-C5 180° | 6.25 |

C[C@H](COC(F)(F)F)c1cnsc1

| conformer | shape | energy above the lowest (kcal/mol) |
| --- | --- | --- |
| 1 | C1-C2-C3-O4 -61°; C2-C3-O4-C5 -179°; C3-O4-C5-F6 -61°; C1-C2-C9-C10 -121° | 0.00 |
| 2 | C1-C2-C3-O4 -59°; C2-C3-O4-C5 -174°; C3-O4-C5-F6 61°; C1-C2-C9-C10 -122° | 0.00 |
| 3 | C1-C2-C3-O4 -60°; C2-C3-O4-C5 177°; C3-O4-C5-F6 59°; C1-C2-C9-C10 -119° | 0.01 |
| 4 | C1-C2-C3-O4 62°; C2-C3-O4-C5 -179°; C3-O4-C5-F6 -59°; C1-C2-C9-C10 57° | 0.07 |
| 5 | C1-C2-C3-O4 173°; C2-C3-O4-C5 175°; C3-O4-C5-F6 59°; C1-C2-C9-C10 53° | 0.35 |

C=C/C=C(\C(=O)Cc1ccccc1)C(=O)OC

| conformer | shape | energy above the lowest (kcal/mol) |
| --- | --- | --- |
| 1 | C1-C2-C3-C4 -179°; C3-C4-C5-O6 -41°; C4-C5-C7-C8 -47°; C5-C7-C8-C9 112°; C3-C4-C14-O15 167° | 0.00 |
| 2 | C1-C2-C3-C4 -179°; C3-C4-C5-O6 -39°; C4-C5-C7-C8 -46°; C5-C7-C8-C9 -62°; C3-C4-C14-O15 166° | 0.01 |
| 3 | C1-C2-C3-C4 178°; C3-C4-C5-O6 68°; C4-C5-C7-C8 79°; C5-C7-C8-C9 79°; C3-C4-C14-O15 0° | 0.81 |
| 4 | C1-C2-C3-C4 -177°; C3-C4-C5-O6 -46°; C4-C5-C7-C8 -39°; C5-C7-C8-C9 -63°; C3-C4-C14-O15 -9° | 0.81 |

CS[C@H](CCc1ccccc1)C(=O)NC[N+](=O)[O-]

| conformer | shape | energy above the lowest (kcal/mol) |
| --- | --- | --- |
| 1 | C1-S2-C3-C4 -164°; S2-C3-C4-C5 -56°; C3-C4-C5-C6 -175°; C4-C5-C6-C7 -85°; S2-C3-C12-O13 -160° | 0.00 |
| 2 | C1-S2-C3-C4 64°; S2-C3-C4-C5 60°; C3-C4-C5-C6 57°; C4-C5-C6-C7 69°; S2-C3-C12-O13 151° | 0.01 |
| 3 | C1-S2-C3-C4 -161°; S2-C3-C4-C5 -73°; C3-C4-C5-C6 65°; C4-C5-C6-C7 -123°; S2-C3-C12-O13 -159° | 0.21 |
| 4 | C1-S2-C3-C4 -63°; S2-C3-C4-C5 177°; C3-C4-C5-C6 180°; C4-C5-C6-C7 88°; S2-C3-C12-O13 -136° | 1.68 |